Reaction energies (computed, gas phase, 298.15 K, ±0.02 eV)

reaction                                                                                 ΔH (eV)  ΔG (eV)  log10 K
C=C(C)C(C)OO + C=CC=C (1,3-butadiene) = CC(OO)C1(C)CC=CCC1                               -1.602   -0.938   15.9
C=C(C)C(C)OO + Br (hydrogen bromide) = CC(OO)C(C)(C)Br                                   -0.743   -0.243   4.1
C=C(C)C(C)OO + C (methane) = C=C(C)C (isobutene) + CCOO                                  0.227    0.137    -2.3
C=C(C)C(C)OO + O (water) = CC(CO)C(C)OO                                                  -0.340   0.207    -3.5
N#CCNC(N)=O + O (water) = N#CCN + NC(=O)O                                                0.050    -0.004   0.1
N#CCNC(N)=O + O (water) = NC(=O)CNC(N)=O                                                 -0.994   -0.478   8.1
N#CCNC(N)=O + O (water) = N (ammonia) + N#CCNC(=O)O                                      -0.011   -0.012   0.2
N#CCNC(N)=O + C (methane) = CC#N (acetonitrile) + CNC(N)=O                               -0.032   -0.091   1.5
CSc1cc(O)n[nH]1 + O[N+](=O)[O-] (nitric acid) = CSc1[nH]nc(O)c1[N+](=O)[O-] + O (water)  -1.316   -1.216   20.6
CSc1cc(O)n[nH]1 + OO (hydrogen peroxide) = CS(=O)c1cc(O)n[nH]1 + O (water)               -2.171   -2.101   35.5
CSc1cc(O)n[nH]1 + ClCl (chlorine) = CSc1[nH]nc(O)c1Cl + Cl (hydrogen chloride)           -1.143   -1.127   19.0
CSc1cc(O)n[nH]1 + ClCl (chlorine) = Oc1cc(SCCl)[nH]n1 + Cl (hydrogen chloride)           -1.212   -1.181   20.0